# Proton affinities of NC(=O)c1ncccc1S, computed (gas phase, 298.15 K, ±2 kJ/mol)

| ion formed | atom | proton affinity (kJ/mol) |
| --- | --- | --- |
| NC(=O)c1[nH+]cccc1S | N | 911.0 |
| NC(=[OH+])c1ncccc1S | O | 895.2 |